Spider of single atoms of N, N38, computed

Start (Å):
N (0.88, 1.14, -0.01); N (-0.31, 1.25, -0.01); N (-1.12, 0.52, 0.03); N (-1.08, -0.59, -0.02); N (-0.33, -1.22, 0.04); N (0.77, -1.10, -0.09); N (2.36, 1.04, 0.67); N (3.39, 1.46, 1.04); N (4.09, 1.79, 0.17); N (4.94, 2.10, -0.88); N (0.98, 2.33, 0.63); N (1.33, 3.44, 0.94); N (1.68, 4.20, 0.18); N (1.95, 5.01, -0.85); N (-1.06, 2.38, 0.55); N (-1.46, 3.35, 0.99); N (-1.77, 4.11, 0.02); N (-1.95, 4.97, -0.96); N (-2.41, 0.87, 0.59); N (-3.42, 1.36, 0.96); N (-4.27, 1.65, 0.17); N (-4.95, 2.01, -0.95); N (-2.34, -1.07, 0.62); N (-3.25, -1.42, 0.94); N (-4.19, -1.78, 0.09); N (-4.89, -2.09, -0.93); N (-0.99, -2.53, 0.64); N (-1.43, -3.37, 1.04); N (-1.79, -4.16, -0.02); N (-1.95, -4.85, -0.94); N (1.00, -2.36, 0.58); N (1.50, -3.35, 1.09); N (1.74, -4.10, 0.01); N (2.14, -4.94, -0.91); N (2.21, -0.93, 0.57); N (3.35, -1.43, 1.19); N (4.10, -1.62, 0.20); N (5.04, -2.10, -0.82)

Relaxed: N18, 2 N8 and 2 N2 (nitrogen)
Energy released: 1776 kcal/mol, ±2%

Heated to 2200 K, 1.5 ps at each temperature: 2 N3 and 16 N2

* * *

Star of single atoms of Al, Al20

Start (Å):
Al (-0.47, 4.81, -0.02); Al (-1.24, 3.05, -0.06); Al (-1.73, 1.11, 0.01); Al (-2.27, -0.52, 0.02); Al (-2.95, -2.53, 0.03); Al (-3.49, -4.30, 0.12); Al (-1.63, -3.78, 0.02); Al (-0.14, -2.54, -0.01); Al (1.25, -1.48, 0.05); Al (2.81, -0.46, 0.14); Al (4.45, 0.64, 0.03); Al (5.98, 1.81, -0.09); Al (2.85, 2.01, 0.05); Al (1.01, 1.99, -0.03); Al (-2.90, 1.93, -0.07); Al (-4.69, 1.91, 0.11); Al (-4.41, 0.79, 0.09); Al (1.73, -3.70, -0.04); Al (3.22, -4.93, -0.06); Al (2.82, -2.45, 0.02)

Relaxed: Al20
Energy released: 108.3 eV, ±2%

Relaxed positions (Å):
Al 0.58 3.00 2.12
Al -1.18 2.38 0.35
Al -0.12 0.51 -1.38
Al -2.00 -1.07 -2.20
Al -3.66 -2.46 -0.61
Al -1.15 -2.44 0.63
Al -1.71 -3.83 -1.67
Al 0.41 -2.09 -1.53
Al 0.02 -0.14 1.28
Al 2.10 0.79 2.32
Al 2.21 -0.43 -0.44
Al 4.12 1.09 0.62
Al 3.08 3.33 1.51
Al 1.54 2.08 -0.23
Al -2.80 1.69 -1.54
Al -4.53 -0.19 -1.47
Al -2.46 -0.17 0.38
Al 0.28 -4.61 -0.27
Al 1.75 -2.79 0.76
Al 3.73 -1.28 1.67

* * *

Star of single atoms of Be, Be21

Start (Å):
Be -0.04 5.43 0.03
Be -0.39 3.84 -0.06
Be -0.97 2.38 0.07
Be -1.38 0.99 0.01
Be -1.84 -0.49 -0.04
Be -2.40 -2.09 -0.06
Be -2.83 -3.41 -0.03
Be -1.31 -3.23 0.03
Be -0.11 -2.17 0.05
Be 1.13 -1.21 -0.07
Be 2.40 -0.25 0.01
Be 3.75 0.53 0.06
Be 4.99 1.45 0.04
Be 2.37 1.63 -0.00
Be 0.74 1.74 -0.12
Be -2.38 1.73 -0.07
Be -3.98 1.69 -0.05
Be -3.60 0.57 -0.01
Be 1.43 -3.14 0.02
Be 2.64 -3.99 0.06
Be 2.36 -2.03 0.01

Relaxed: Be21
Energy released: 5234 kJ/mol, ±2%

Relaxed positions (Å):
Be 2.85 1.70 0.48
Be 0.79 1.95 0.01
Be -1.14 2.22 -0.70
Be -0.83 1.51 1.26
Be -0.87 -1.08 -1.77
Be -2.24 -0.89 1.16
Be -1.76 -2.41 -0.39
Be -0.77 -2.33 1.46
Be -0.48 -0.48 2.22
Be -0.45 -0.19 0.07
Be 1.17 0.66 1.53
Be 2.93 -0.36 0.95
Be 3.64 0.44 -0.78
Be 2.08 1.52 -1.50
Be 0.09 0.90 -1.75
Be -1.97 0.69 -1.90
Be -2.53 0.99 0.09
Be -2.87 -0.80 -0.82
Be 0.25 -2.25 -0.31
Be 1.50 -0.42 -0.72
Be 1.15 -1.40 1.29

* * *

Tree of single atoms of Be and O, Be8O4

Start (Å):
Be (0.01, 0.01, 0.02); Be (-0.07, 1.56, -0.01); Be (0.15, 2.97, -0.07); Be (0.01, 4.55, 0.03); Be (0.06, 6.01, -0.02); Be (0.03, 7.57, -0.04); O (-3.31, 3.14, 0.11); O (-1.64, 2.73, 0.03); O (1.53, 2.67, -0.09); O (3.20, 3.34, 0.04); Be (-2.12, 6.05, -0.01); Be (2.10, 5.97, -0.10)

Relaxed: Be8O4
Energy released: 39.2 eV, ±2%

Relaxed positions (Å):
Be 0.93 -0.51 -0.07
Be -0.46 0.87 0.29
Be 0.84 2.36 -0.17
Be -0.60 3.85 0.17
Be 0.93 7.21 -0.44
Be -0.95 7.84 0.06
O -2.06 7.02 0.41
O -0.70 2.32 0.29
O 1.21 0.90 -0.21
O 1.05 3.85 -0.31
Be -1.70 5.64 0.38
Be 1.45 5.21 -0.49

Heated to 2200 K, 1.5 ps at each temperature: Be6O3 and Be2O